**Conformers (calculated, isolated molecules, atoms numbered as in the SMILES, hydrogens last, ±0.4 kJ/mol)**

O=C(/C=C(\O)Cc1ccccc1)CCCO

conformer: shape, relative energy (kJ/mol)
- 1: O1-C2-C3-C4 1°; C3-C4-O5-H18 0°; C3-C4-C6-C7 114°; C4-C6-C7-C8 108°; O1-C2-C13-C14 -88°; hydrogen bond O5-H···O1 1.65 Å; hydrogen bond O16-H···O1 2.14 Å, 0.00
- 2: O1-C2-C3-C4 0°; C3-C4-O5-H18 0°; C3-C4-C6-C7 1°; C4-C6-C7-C8 -90°; O1-C2-C13-C14 -1°; hydrogen bond O5-H···O1 1.65 Å, 2.90
- 3: O1-C2-C3-C4 0°; C3-C4-O5-H18 0°; C3-C4-C6-C7 0°; C4-C6-C7-C8 -88°; O1-C2-C13-C14 -102°; hydrogen bond O5-H···O1 1.64 Å, 4.12
- 4: O1-C2-C3-C4 -1°; C3-C4-O5-H18 0°; C3-C4-C6-C7 0°; C4-C6-C7-C8 -92°; O1-C2-C13-C14 112°; hydrogen bond O5-H···O1 1.65 Å, 6.94
- 5: O1-C2-C3-C4 2°; C3-C4-O5-H18 0°; C3-C4-C6-C7 -99°; C4-C6-C7-C8 -75°; O1-C2-C13-C14 -83°; hydrogen bond O5-H···O1 1.63 Å, 7.29

O=C(/C=C(/O)Cc1ccccc1)CCF

- 1: O1-C2-C3-C4 -4°; C3-C4-O5-H17 170°; C3-C4-C6-C7 -143°; C4-C6-C7-C8 -99°; O1-C2-C13-C14 -1°, 0.00
- 2: O1-C2-C3-C4 -10°; C3-C4-O5-H17 169°; C3-C4-C6-C7 -142°; C4-C6-C7-C8 -100°; O1-C2-C13-C14 30°, 1.32
- 3: O1-C2-C3-C4 4°; C3-C4-O5-H17 -177°; C3-C4-C6-C7 166°; C4-C6-C7-C8 88°; O1-C2-C13-C14 31°, 1.92

O=C(/C=C(/O)Cc1ccccc1)Cc1cccs1

- 1: O1-C2-C3-C4 -21°; C3-C4-O5-H20 -1°; C3-C4-C6-C7 -71°; C4-C6-C7-C8 -55°; O1-C2-C13-C14 111°, 0.00
- 2: O1-C2-C3-C4 6°; C3-C4-O5-H20 3°; C3-C4-C6-C7 -99°; C4-C6-C7-C8 -84°; O1-C2-C13-C14 -138°, 0.34
- 3: O1-C2-C3-C4 7°; C3-C4-O5-H20 -171°; C3-C4-C6-C7 148°; C4-C6-C7-C8 -76°; O1-C2-C13-C14 -117°, 1.13
- 4: O1-C2-C3-C4 -5°; C3-C4-O5-H20 170°; C3-C4-C6-C7 -139°; C4-C6-C7-C8 -102°; O1-C2-C13-C14 -125°, 1.71
- 5: O1-C2-C3-C4 -4°; C3-C4-O5-H20 177°; C3-C4-C6-C7 -166°; C4-C6-C7-C8 80°; O1-C2-C13-C14 -123°, 2.02

O=C(/C=C(\O)Cc1ccccc1)Cc1cccs1

- 1: O1-C2-C3-C4 1°; C3-C4-O5-H20 0°; C3-C4-C6-C7 2°; C4-C6-C7-C8 -83°; O1-C2-C13-C14 -136°; hydrogen bond O5-H···O1 1.67 Å, 0.00
- 2: O1-C2-C3-C4 -1°; C3-C4-O5-H20 0°; C3-C4-C6-C7 -1°; C4-C6-C7-C8 -92°; O1-C2-C13-C14 123°; hydrogen bond O5-H···O1 1.67 Å, 1.10
- 3: O1-C2-C3-C4 -3°; C3-C4-O5-H20 0°; C3-C4-C6-C7 97°; C4-C6-C7-C8 -99°; O1-C2-C13-C14 127°; hydrogen bond O5-H···O1 1.66 Å, 5.18
- 4: O1-C2-C3-C4 -2°; C3-C4-O5-H20 0°; C3-C4-C6-C7 105°; C4-C6-C7-C8 -83°; O1-C2-C13-C14 141°; hydrogen bond O5-H···O1 1.66 Å, 5.49
- 5: O1-C2-C3-C4 -2°; C3-C4-O5-H20 -1°; C3-C4-C6-C7 97°; C4-C6-C7-C8 -109°; O1-C2-C13-C14 113°; hydrogen bond O5-H···O1 1.65 Å, 6.40

O=C(/C=C(/O)Cl)CC(F)(F)F

- 1: O1-C2-C3-C4 2°; C3-C4-O5-H13 -179°; O1-C2-C7-C8 -107°; C2-C7-C8-F9 175°, 0.00
- 2: O1-C2-C3-C4 0°; C3-C4-O5-H13 179°; O1-C2-C7-C8 1°; C2-C7-C8-F9 -61°, 2.54
- 3: O1-C2-C3-C4 -172°; C3-C4-O5-H13 179°; O1-C2-C7-C8 -94°; C2-C7-C8-F9 -180°, 8.38

15
O=C(/C=C(/O)Cl)CC(F)(F)F conformer 1, 0.00 kJ/mol
O -1.5192 0.6954 -1.1276
C -0.5386 0.1405 -0.6757
C 0.6134 0.8226 -0.0831
C 0.7360 2.1485 0.0878
O 1.8459 2.6610 0.6364
Cl -0.4414 3.3109 -0.3444
C -0.4473 -1.3816 -0.7305
C -0.6389 -2.0351 0.6141
F -0.6659 -3.3667 0.4939
F 0.3518 -1.7381 1.4673
F -1.7820 -1.6606 1.1908
H 1.4450 0.2281 0.2651
H 1.7525 3.6162 0.7020
H -1.2344 -1.7411 -1.3870
H 0.5231 -1.7001 -1.1091

15
O=C(/C=C(/O)Cl)CC(F)(F)F conformer 2, 2.54 kJ/mol
O 1.1666 0.2578 -1.0450
C 0.2750 0.0551 -0.2505
C -0.2810 1.0586 0.6657
C 0.1076 2.3393 0.7573
O -0.4812 3.1672 1.6320
Cl 1.3431 3.0600 -0.1797
C -0.3906 -1.3075 -0.1140
C 0.1669 -2.3684 -1.0256
F 0.0209 -2.0594 -2.3127
F -0.4866 -3.5257 -0.8221
F 1.4578 -2.6043 -0.7973
H -1.0781 0.7632 1.3337
H -0.0729 4.0359 1.5678
H -1.4565 -1.2114 -0.3220
H -0.2909 -1.6602 0.9126

15
O=C(/C=C(/O)Cl)CC(F)(F)F conformer 3, 8.38 kJ/mol
O 0.6717 -0.7007 2.2080
C 0.5001 -0.2703 1.0832
C 1.0389 -1.0351 -0.0456
C 1.1387 -0.7651 -1.3549
O 1.7039 -1.6650 -2.1764
Cl 0.6318 0.6689 -2.1644
C -0.2829 1.0232 0.9187
C -1.7484 0.7700 0.6616
F -2.4058 1.9268 0.5197
F -1.9534 0.0592 -0.4550
F -2.3215 0.1030 1.6629
H 1.4550 -1.9902 0.2462
H 1.6936 -1.3304 -3.0773
H -0.2119 1.5603 1.8607
H 0.0903 1.6456 0.1125

O=C(/C=C(\O)Cl)CCO

- 1: O1-C2-C3-C4 0°; C3-C4-O5-H11 0°; O1-C2-C7-C8 9°; C2-C7-C8-O9 -66°; C7-C8-O9-H16 65°; hydrogen bond O5-H···O1 1.60 Å; hydrogen bond O9-H···O1 2.15 Å, 0.00
- 2: O1-C2-C3-C4 0°; C3-C4-O5-H11 0°; O1-C2-C7-C8 -51°; C2-C7-C8-O9 -67°; C7-C8-O9-H16 169°; hydrogen bond O5-H···O1 1.56 Å, 8.84
- 3: O1-C2-C3-C4 0°; C3-C4-O5-H11 0°; O1-C2-C7-C8 0°; C2-C7-C8-O9 -179°; C7-C8-O9-H16 -179°; hydrogen bond O5-H···O1 1.59 Å, 9.48
- 4: O1-C2-C3-C4 0°; C3-C4-O5-H11 0°; O1-C2-C7-C8 -58°; C2-C7-C8-O9 178°; C7-C8-O9-H16 -179°; hydrogen bond O5-H···O1 1.55 Å, 12.43
- 5: O1-C2-C3-C4 0°; C3-C4-O5-H11 0°; O1-C2-C7-C8 2°; C2-C7-C8-O9 176°; C7-C8-O9-H16 71°; hydrogen bond O5-H···O1 1.60 Å, 12.71

16
O=C(/C=C(\O)Cl)CCO conformer 1, 0.00 kJ/mol
O 1.0167 -0.5926 0.4947
C -0.0533 -0.2447 -0.0378
C -1.0251 -1.2124 -0.4791
C -0.7548 -2.5330 -0.3069
O 0.3350 -3.0059 0.2366
Cl -1.8577 -3.7420 -0.8086
C -0.3643 1.2162 -0.2307
C 0.8170 2.1190 0.0778
O 1.1760 2.0790 1.4430
H -1.9474 -0.9029 -0.9397
H 0.8713 -2.1902 0.4741
H -1.2037 1.4660 0.4238
H -0.7107 1.3622 -1.2569
H 0.5509 3.1507 -0.1422
H 1.6642 1.8464 -0.5574
H 1.4861 1.1842 1.6093

16
O=C(/C=C(\O)Cl)CCO conformer 2, 8.84 kJ/mol
O 0.7524 -0.8391 1.0465
C -0.0923 -0.4958 0.2017
C -1.4620 -0.2413 0.5603
C -1.8190 -0.3868 1.8652
O -1.0040 -0.7443 2.8181
Cl -3.4249 -0.1014 2.3904
C 0.3294 -0.3660 -1.2414
C 1.5594 0.5055 -1.3688
O 1.1691 1.8183 -0.9903
H -2.1854 0.0695 -0.1722
H -0.1151 -0.8644 2.3467
H -0.4798 0.0448 -1.8428
H 0.5559 -1.3694 -1.6067
H 2.3427 0.1239 -0.7122
H 1.9187 0.4891 -2.4002
H 1.9548 2.3574 -0.8941

16
O=C(/C=C(\O)Cl)CCO conformer 3, 9.48 kJ/mol
O 1.4217 0.2760 0.0867
C 0.1956 0.3910 -0.0684
C -0.4093 1.6536 -0.4235
C 0.3980 2.7321 -0.5915
O 1.6981 2.7170 -0.4564
Cl -0.2361 4.2673 -1.0118
C -0.7090 -0.7958 0.1091
C 0.0337 -2.0568 0.4828
O -0.9450 -3.0802 0.5986
H -1.4739 1.7441 -0.5529
H 1.9103 1.7636 -0.2113
H -1.4525 -0.5580 0.8730
H -1.2663 -0.9512 -0.8175
H 0.5680 -1.9112 1.4235
H 0.7700 -2.2981 -0.2858
H -0.5032 -3.8935 0.8454

16
O=C(/C=C(\O)Cl)CCO conformer 4, 12.43 kJ/mol
O 0.1217 1.5883 0.2186
C -0.2039 0.3977 0.3808
C -1.5829 0.0025 0.4936
C -2.5341 0.9755 0.4269
O -2.2802 2.2429 0.2703
Cl -4.2021 0.6031 0.5436
C 0.8727 -0.6509 0.4464
C 1.7192 -0.6308 -0.8133
O 2.7253 -1.6163 -0.6459
H -1.8643 -1.0272 0.6255
H -1.2667 2.2840 0.2138
H 0.4465 -1.6420 0.5896
H 1.5148 -0.4257 1.2989
H 2.1498 0.3630 -0.9434
H 1.0959 -0.8548 -1.6843
H 3.2885 -1.6093 -1.4209